**Reaction thermochemistry (computed, isolated molecules, 298.15 K, from a machine-learned potential, ±0.7 kcal/mol)**

reaction: ΔH (kcal/mol), ΔG (kcal/mol)
C=NOC(=O)CC(C)(C)C + methane (C) → C=NOC(=O)CC + isobutane (CC(C)C): 4.2, 2.5
C=NOC(=O)CC(C)(C)C + chlorine (ClCl) → C=NOC(=O)C(Cl)C(C)(C)C + hydrogen chloride (Cl): -25.9, -25.0